Calculated vibrations (isolated molecules, harmonic):

**O=CC[C@@H](Br)CO, C4H7BrO2**

Vibrational wavenumbers, cm⁻¹: 69, 122, 160, 178, 228, 246, 315, 395, 521, 610, 747, 768, 874, 928, 988, 1029, 1113, 1134, 1190, 1228, 1245, 1339, 1373, 1408, 1419, 1421, 1453, 1511, 1777, 2941, 3045, 3048, 3090, 3118, 3131, 3806
Zero-point energy: 68.6 kcal/mol
Entropy at 298.15 K (vibrations below 60 cm^-1 counted as 60): 380.8 J/(mol K)
Rotational constants (GHz): 2.855, 1.001, 0.832

**CC(=O)Nc1cccnc1CO, C8H10N2O2**

Vibrational wavenumbers, cm⁻¹: 38, 53, 80, 110, 144, 156, 247, 283, 331, 356, 373, 429, 471, 549, 555, 599, 624, 666, 716, 759, 820, 831, 879, 955, 966, 975, 1004, 1024, 1045, 1059, 1087, 1133, 1190, 1202, 1264, 1275, 1309, 1330, 1372, 1407, 1413, 1458, 1480, 1496, 1500, 1506, 1568, 1631, 1641, 1760, 3056, 3061, 3120, 3134, 3162, 3182, 3207, 3252, 3573, 3835
Zero-point energy: 111.1 kcal/mol
Entropy at 298.15 K (vibrations below 60 cm^-1 counted as 60): 444.5 J/(mol K)
Rotational constants (GHz): 1.356, 0.765, 0.505

**C=CCC[C@@H](N)c1ccco1, C9H13NO**

Vibrational wavenumbers, cm⁻¹: 36, 51, 68, 107, 117, 198, 245, 261, 327, 372, 393, 435, 507, 610, 651, 711, 730, 746, 817, 841, 868, 876, 898, 905, 938, 946, 964, 998, 1023, 1029, 1053, 1080, 1102, 1150, 1180, 1198, 1224, 1247, 1273, 1303, 1318, 1333, 1361, 1387, 1410, 1423, 1455, 1485, 1493, 1551, 1636, 1662, 1693, 3030, 3040, 3062, 3080, 3104, 3132, 3144, 3234, 3256, 3267, 3292, 3490, 3576
Zero-point energy: 129.2 kcal/mol
Entropy at 298.15 K (vibrations below 60 cm^-1 counted as 60): 440.3 J/(mol K)
Rotational constants (GHz): 2.646, 0.546, 0.527

**Cc1cnnc(/N=N/c2cnc3ncncc3n2)c1, C11H8N8**

Vibrational wavenumbers, cm⁻¹: 14, 29, 34, 53, 65, 133, 173, 177, 200, 245, 252, 332, 337, 419, 436, 446, 505, 523, 529, 540, 543, 574, 607, 631, 680, 702, 759, 767, 802, 847, 856, 908, 923, 948, 966, 976, 984, 996, 1008, 1015, 1046, 1070, 1110, 1143, 1158, 1191, 1206, 1235, 1291, 1304, 1328, 1358, 1393, 1397, 1422, 1425, 1456, 1471, 1493, 1496, 1498, 1541, 1593, 1596, 1615, 1632, 1637, 3048, 3119, 3141, 3177, 3181, 3200, 3209, 3211
Zero-point energy: 120.5 kcal/mol
Entropy at 298.15 K (vibrations below 60 cm^-1 counted as 60): 520.2 J/(mol K)
Rotational constants (GHz): 1.394, 0.145, 0.132

**FC(F)(F)c1ncncc1/N=N/c1cnno1, C7H3F3N6O**

Vibrational wavenumbers, cm⁻¹: 26, 45, 56, 69, 109, 125, 167, 214, 254, 284, 330, 339, 364, 428, 487, 519, 541, 599, 621, 635, 665, 682, 690, 707, 771, 814, 842, 844, 917, 956, 976, 1013, 1047, 1105, 1111, 1149, 1205, 1208, 1213, 1244, 1275, 1315, 1351, 1369, 1407, 1429, 1489, 1509, 1600, 1614, 1616, 3205, 3209, 3304
Zero-point energy: 73.0 kcal/mol
Entropy at 298.15 K (vibrations below 60 cm^-1 counted as 60): 492.2 J/(mol K)
Rotational constants (GHz): 0.862, 0.287, 0.225

**2-allylfuran (C=CCc1ccco1), C7H8O**

Vibrational wavenumbers, cm⁻¹: 57, 108, 129, 298, 325, 501, 555, 611, 645, 743, 763, 821, 876, 899, 917, 928, 940, 966, 1018, 1030, 1079, 1106, 1175, 1200, 1244, 1293, 1325, 1369, 1426, 1453, 1471, 1551, 1646, 1694, 3037, 3077, 3147, 3159, 3241, 3256, 3268, 3292
Zero-point energy: 82.4 kcal/mol
Entropy at 298.15 K (vibrations below 60 cm^-1 counted as 60): 357.1 J/(mol K)
Rotational constants (GHz): 4.625, 1.460, 1.385